Vibrations, computed (gas phase, harmonic)

**C#C[C@H]1[C@H]2[C@@H](CC[C@@H]1NO)NC[C@@]2(COc1ccccc1)C(C)C, C20H28N2O2**

Harmonic vibrations (cm^-1): 18, 30, 36, 40, 79, 94, 110, 120, 132, 151, 179, 180, 206, 232, 237, 252, 257, 272, 287, 306, 317, 325, 338, 345, 384, 401, 416, 421, 441, 474, 488, 498, 515, 539, 556, 568, 574, 622, 632, 639, 651, 692, 699, 702, 760, 764, 809, 830, 840, 847, 861, 877, 896, 905, 920, 933, 937, 954, 969, 975, 977, 996, 1012, 1015, 1036, 1043, 1059, 1065, 1066, 1091, 1094, 1103, 1110, 1121, 1125, 1144, 1157, 1170, 1186, 1192, 1195, 1200, 1208, 1225, 1244, 1266, 1280, 1287, 1304, 1310, 1330, 1331, 1335, 1346, 1347, 1359, 1362, 1364, 1371, 1378, 1389, 1394, 1399, 1405, 1412, 1421, 1424, 1479, 1490, 1491, 1497, 1499, 1500, 1504, 1508, 1516, 1523, 1527, 1538, 1636, 1653, 2159, 3010, 3011, 3030, 3032, 3033, 3040, 3049, 3050, 3054, 3068, 3071, 3088, 3097, 3098, 3099, 3106, 3108, 3119, 3129, 3182, 3189, 3202, 3210, 3220, 3456, 3458, 3537, 3842
Zero-point energy: 284.9 kcal/mol
Entropy at 298.15 K (vibrations below 60 cm^-1 counted as 60): 650.5 J/(mol K)
Rotational constants (GHz): 0.369, 0.148, 0.137

**C#C[C@H]1[C@@H]2[C@H](CC[C@H]1NO)NC[C@]2(COc1ccccc1)C(C)C, C20H28N2O2**

Harmonic vibrations (cm^-1): 6, 23, 38, 42, 69, 90, 106, 118, 119, 140, 158, 177, 186, 201, 230, 245, 251, 258, 268, 295, 306, 319, 347, 358, 365, 405, 411, 420, 420, 446, 472, 491, 500, 515, 532, 570, 607, 622, 639, 652, 669, 702, 733, 746, 763, 764, 782, 803, 830, 847, 848, 888, 895, 897, 916, 932, 943, 954, 968, 976, 981, 995, 1000, 1013, 1035, 1043, 1046, 1050, 1071, 1085, 1093, 1106, 1116, 1134, 1136, 1148, 1159, 1170, 1178, 1193, 1201, 1204, 1221, 1236, 1250, 1273, 1277, 1281, 1287, 1304, 1322, 1330, 1330, 1338, 1344, 1358, 1359, 1368, 1371, 1384, 1391, 1399, 1402, 1404, 1413, 1422, 1437, 1454, 1490, 1493, 1494, 1499, 1503, 1509, 1510, 1515, 1526, 1527, 1537, 1636, 1653, 2159, 2989, 3001, 3016, 3024, 3027, 3040, 3044, 3048, 3054, 3061, 3063, 3068, 3092, 3094, 3097, 3105, 3106, 3109, 3143, 3182, 3189, 3201, 3210, 3221, 3456, 3465, 3549, 3840
Zero-point energy: 284.4 kcal/mol
Entropy at 298.15 K (vibrations below 60 cm^-1 counted as 60): 660.0 J/(mol K)
Rotational constants (GHz): 0.519, 0.119, 0.113